# Tautomers, calculated (gas phase, 298.15 K, ±0.018 eV)

tautomer A: tautomer B, ΔH (A to B) (eV), ΔG (A to B) (eV)
- CC(=O)C1=NOC(=O)C1: CC(=O)c1cc(O)on1, 0.215, 0.221
- C=C(O)c1cc(=O)o[nH]1: CC(=O)c1cc(O)on1, -0.485, -0.525
- C=C(O)C1=NOC(=O)C1: CC(=O)c1cc(O)on1, -0.138, -0.180
- C=C(O)c1cc(O)on1: CC(=O)c1cc(O)on1, -0.402, -0.442
- C=C(O)c1cc(=S)o[nH]1: CC(=O)c1cc(S)on1, -0.913, -0.995
- CC(=O)c1cc(=S)o[nH]1: CC(=O)c1cc(S)on1, -0.463, -0.517
- CC(=O)C1=NOC(=S)C1: CC(=O)c1cc(S)on1, -0.305, -0.343
- C=C(O)c1ccon1: CC(=O)c1ccon1, -0.416, -0.457